Calculated electron affinities of radicals (gas phase, 298.15 K, ±0.02 eV):

radical: anion | electron affinity (eV)
- CN(CC1CC1)C(=O)[CH]F: CN(CC1CC1)C(=O)[CH-]F | 1.556